Relaxed molecules: computed positions (bohr); atoms in the order of the SMILES, hydrogens last

C#C/C=C/C=C\C=C/Oc1ccccc1

Bonds of each atom but hydrogen, with their lengths:
C1: C2 2.283, H16 2.005
C2: C1 2.283, C3 2.687
C3: C2 2.687, C4 2.548, H17 2.048
C4: C3 2.548, C5 2.727, H18 2.044
C5: C4 2.727, C6 2.557, H19 2.047
C6: C5 2.557, C7 2.731, H20 2.044
C7: C6 2.731, C8 2.533, H21 2.041
C8: C7 2.533, O9 2.578, H22 2.046
O9: C8 2.578, C10 2.598
C10: O9 2.598, C11 2.627, C15 2.626
C11: C10 2.627, C12 2.623, H23 2.040
C12: C11 2.623, C13 2.633, H24 2.042
C13: C12 2.633, C14 2.622, H25 2.040
C14: C13 2.622, C15 2.632, H26 2.042
C15: C10 2.626, C14 2.632, H27 2.040

C3=C4 E: C2 and C5 on opposite sides
C5=C6 Z: C4 and C7 on the same side
C7=C8 Z: C6 and O9 on the same side

atom x y z
C1 -12.304 5.152 2.434
C2 -10.146 4.827 3.106
C3 -7.622 4.471 3.956
C4 -5.810 3.373 2.541
C5 -3.256 3.033 3.434
C6 -1.347 1.951 2.122
C7 -1.535 0.914 -0.397
C8 0.426 -0.069 -1.663
O9 2.816 -0.013 -0.699
C10 4.475 -1.828 -1.537
C11 7.015 -1.161 -1.590
C12 8.791 -2.931 -2.359
C13 8.040 -5.349 -3.081
C14 5.499 -5.990 -3.007
C15 3.695 -4.240 -2.224
H16 -14.193 5.432 1.824
H17 -7.176 5.136 5.841
H18 -6.301 2.732 0.663
H19 -2.859 3.719 5.321
H20 0.491 1.833 3.009
H21 -3.326 0.907 -1.375
H22 0.253 -0.860 -3.542
H23 7.557 0.725 -1.033
H24 10.767 -2.418 -2.406
H25 9.428 -6.716 -3.685
H26 4.899 -7.868 -3.540
H27 1.725 -4.758 -2.110

CN(C)[C@H](Cl)COC(F)(F)F

Bonds of each atom but hydrogen, with their lengths:
C1: N2 2.743, H12 2.069, H13 2.054, H14 2.055
N2: C1 2.743, C3 2.745, C4 2.630
C3: N2 2.745, H15 2.057, H16 2.069, H17 2.056
C4: N2 2.630, Cl5 3.561, C6 2.856, H18 2.051
Cl5: C4 3.561
C6: C4 2.856, O7 2.713, H19 2.055, H20 2.053
O7: C6 2.713, C8 2.526
C8: O7 2.526, F9 2.527, F10 2.493, F11 2.534
F9: C8 2.527
F10: C8 2.493
F11: C8 2.534

C4 [C@H]: H18, Cl5, C6 anticlockwise seen from N2

atom x y z
C1 2.063 -2.068 -1.687
N2 1.939 0.565 -0.928
C3 4.281 1.916 -1.405
C4 0.899 1.064 1.436
Cl5 2.822 -0.202 4.153
C6 -1.678 -0.072 1.913
O7 -3.333 0.868 -0.020
C8 -5.602 -0.239 -0.090
F9 -6.851 -0.050 2.099
F10 -6.960 0.852 -1.873
F11 -5.448 -2.713 -0.616
H12 3.295 -3.174 -0.446
H13 0.187 -2.904 -1.704
H14 2.803 -2.154 -3.602
H15 4.048 3.895 -0.895
H16 5.860 1.134 -0.320
H17 4.724 1.801 -3.409
H18 0.903 3.085 1.788
H19 -1.601 -2.125 1.849
H20 -2.351 0.523 3.759

C[Si](C)(C)CC[C@H]1CO1

Bonds of each atom but hydrogen, with their lengths:
C1: Si2 3.530, H10 2.058, H11 2.064, H12 2.062
Si2: C1 3.530, C3 3.538, C4 3.529, C5 3.567
C3: Si2 3.538, H13 2.061, H14 2.062, H15 2.063
C4: Si2 3.529, H16 2.059, H17 2.064, H18 2.063
C5: Si2 3.567, C6 2.895, H19 2.069, H20 2.069
C6: C5 2.895, C7 2.834, H21 2.066, H22 2.065
C7: C6 2.834, C8 2.762, O9 2.713, H23 2.051
C8: C7 2.762, O9 2.705, H24 2.044, H25 2.048
O9: C7 2.713, C8 2.705

atom x y z
C1 -2.101 -2.046 -2.711
Si2 0.763 -0.058 -2.156
C3 3.117 -0.720 -4.713
C4 -0.087 3.367 -2.176
C5 2.343 -0.900 0.929
C6 1.169 0.100 3.379
C7 -1.464 -0.840 3.841
C8 -3.267 0.596 5.362
O9 -3.475 0.550 2.665
H10 -3.555 -1.672 -1.304
H11 -2.898 -1.656 -4.574
H12 -1.626 -4.052 -2.646
H13 4.812 0.431 -4.490
H14 2.323 -0.317 -6.573
H15 3.697 -2.700 -4.698
H16 -1.514 3.763 -0.746
H17 -0.850 3.920 -4.012
H18 1.561 4.551 -1.802
H19 2.497 -2.961 1.030
H20 4.290 -0.210 0.804
H21 2.332 -0.456 4.994
H22 1.112 2.164 3.363
H23 -1.727 -2.871 3.733
H24 -4.768 -0.375 6.354
H25 -2.687 2.396 6.147

Nc1ccc([C@H](O)Cc2ccc(Cl)cc2)cc1

Bonds of each atom but hydrogen, with their lengths:
N1: C2 2.641, H18 1.900, H19 1.901
C2: N1 2.641, C3 2.641, C17 2.636
C3: C2 2.641, C4 2.621, H20 2.046
C4: C3 2.621, C5 2.635, H21 2.047
C5: C4 2.635, C6 2.845, C16 2.631
C6: C5 2.845, O7 2.689, C8 2.891, H22 2.074
O7: C6 2.689, H23 1.813
C8: C6 2.891, C9 2.836, H24 2.062, H25 2.060
C9: C8 2.836, C10 2.635, C15 2.636
C10: C9 2.635, C11 2.628, H26 2.047
C11: C10 2.628, C12 2.623, H27 2.040
C12: C11 2.623, Cl13 3.276, C14 2.623
Cl13: C12 3.276
C14: C12 2.623, C15 2.626, H28 2.040
C15: C9 2.636, C14 2.626, H29 2.044
C16: C5 2.631, C17 2.624, H30 2.046
C17: C2 2.636, C16 2.624, H31 2.045

C6 [C@H]: H22, O7, C8 anticlockwise seen from C5

atom x y z
N1 -7.648 -1.959 2.647
C2 -5.547 -0.584 1.830
C3 -5.632 0.785 -0.427
C4 -3.582 2.235 -1.180
C5 -1.404 2.378 0.296
C6 0.864 3.848 -0.591
O7 0.188 6.221 -1.661
C8 2.330 2.458 -2.659
C9 3.357 -0.023 -1.745
C10 5.667 -0.134 -0.483
C11 6.587 -2.398 0.483
C12 5.168 -4.582 0.171
Cl13 6.295 -7.418 1.363
C14 2.867 -4.533 -1.087
C15 1.976 -2.250 -2.031
C16 -1.338 1.024 2.551
C17 -3.374 -0.444 3.315
H18 -7.230 -3.392 3.823
H19 -8.801 -2.529 1.247
H20 -7.316 0.714 -1.587
H21 -3.672 3.281 -2.937
H22 2.134 4.134 1.023
H23 -0.964 7.034 -0.521
H24 1.056 2.175 -4.255
H25 3.857 3.691 -3.286
H26 6.772 1.573 -0.252
H27 8.378 -2.478 1.456
H28 1.795 -6.254 -1.313
H29 0.168 -2.197 -2.984
H30 0.340 1.094 3.720
H31 -3.285 -1.479 5.077

Nc1ccc(CC(O)O)cc1

Bonds of each atom but hydrogen, with their lengths:
N1: C2 2.640, H12 1.901, H13 1.903
C2: N1 2.640, C3 2.634, C11 2.640
C3: C2 2.634, C4 2.629, H14 2.046
C4: C3 2.629, C5 2.634, H15 2.045
C5: C4 2.634, C6 2.842, C10 2.640
C6: C5 2.842, C7 2.879, H16 2.060, H17 2.060
C7: C6 2.879, O8 2.663, O9 2.644, H18 2.065
O8: C7 2.663, H19 1.814
O9: C7 2.644, H20 1.822
C10: C5 2.640, C11 2.620, H21 2.043
C11: C2 2.640, C10 2.620, H22 2.046

atom x y z
N1 4.639 -0.582 5.266
C2 3.062 0.023 3.237
C3 0.872 1.439 3.608
C4 -0.744 1.934 1.594
C5 -0.232 1.044 -0.832
C6 -2.047 1.522 -2.966
C7 -3.783 -0.721 -3.461
O8 -2.288 -2.654 -4.519
O9 -5.032 -1.554 -1.284
C10 1.964 -0.378 -1.182
C11 3.586 -0.881 0.813
H12 6.434 -0.961 4.769
H13 4.573 0.661 6.706
H14 0.426 2.149 5.474
H15 -2.430 3.045 1.921
H16 -1.037 1.936 -4.713
H17 -3.234 3.145 -2.518
H18 -5.290 -0.186 -4.767
H19 -3.332 -4.134 -4.628
H20 -3.773 -1.730 0.021
H21 2.390 -1.118 -3.038
H22 5.273 -1.995 0.499

CN(C)N(Cl)C(=O)O

Bonds of each atom but hydrogen, with their lengths:
C1: N2 2.764, H9 2.054, H10 2.064, H11 2.057
N2: C1 2.764, C3 2.753, N4 2.630
C3: N2 2.753, H12 2.053, H13 2.051, H14 2.067
N4: N2 2.630, Cl5 3.295, C6 2.694
Cl5: N4 3.295
C6: N4 2.694, O7 2.251, O8 2.525
O7: C6 2.251
O8: C6 2.525, H15 1.836

atom x y z
C1 -0.994 -2.348 -0.965
N2 0.670 -0.383 0.041
C3 3.005 -0.135 -1.396
N4 -0.496 1.960 0.298
Cl5 -1.939 3.174 -2.404
C6 -2.025 2.252 2.497
O7 -3.730 3.714 2.649
O8 -1.205 0.809 4.400
H9 -0.001 -4.143 -0.857
H10 -1.516 -1.969 -2.926
H11 -2.696 -2.450 0.185
H12 3.979 -1.942 -1.359
H13 4.177 1.301 -0.518
H14 2.627 0.392 -3.359
H15 0.141 -0.235 3.715